Calculated positions (Å), relaxed molecules. Atoms in no particular order

atom x y z
C1 -0.428 1.118 -2.915
H2 1.583 0.002 1.903
H3 -0.982 -0.798 -1.239
H4 0.209 -1.855 1.859
H5 -2.026 -0.198 1.554
H6 0.903 1.639 -1.317
H7 2.127 0.544 0.306
N8 0.299 -0.457 0.343
C9 -0.218 -0.124 -0.872
O10 -1.335 -0.613 2.076
N11 -0.908 1.287 -3.957
C12 0.160 0.926 -1.635
H13 0.836 1.420 1.151
H14 -1.014 -2.016 0.580
C15 1.261 0.432 0.958
C16 -0.468 -1.309 1.208

Bonds of each atom but hydrogen, with their lengths:
C1: N11 1.160, C12 1.422
N8: C9 1.362, C15 1.447, C16 1.436
C9: H3 1.083, N8 1.362, C12 1.352
O10: H5 0.960, C16 1.411
N11: C1 1.160
C12: C1 1.422, H6 1.078, C9 1.352
C15: H2 1.087, H7 1.090, N8 1.447, H13 1.093
C16: H4 1.086, N8 1.436, O10 1.411, H14 1.092

Double bond: C9=C12
Triple bond: C1#N11

SMILES: CN(/C=C/C#N)CO

Atoms in the order of the SMILES: C15, N8, C9, C12, C1, N11, C16, O10


atom x y z
C1 -0.300 1.109 0.498
H2 1.741 0.884 -0.113
C3 2.342 -3.602 -1.374
N4 0.978 -0.964 0.610
C5 1.650 -1.552 -0.296
H6 -3.451 0.878 1.734
C7 -2.627 1.236 1.132
H8 1.009 -3.568 0.251
C9 -1.371 0.660 1.271
H10 -1.216 -0.152 1.966
C11 -1.766 2.722 -0.551
C12 -0.508 2.139 -0.414
C13 1.064 0.486 0.655
C14 -2.828 2.270 0.222
H15 2.979 -3.105 -2.091
H16 1.474 0.756 1.631
H17 0.316 2.488 -1.023
H18 -1.914 3.520 -1.263
C19 1.623 -2.998 -0.431
H20 -3.806 2.715 0.112
H21 2.273 -0.995 -1.006
F22 2.337 -4.929 -1.519

Bonds of each atom but hydrogen, with their lengths:
C1: C9 1.395, C12 1.391, C13 1.508
C3: H15 1.080, C19 1.331, F22 1.335
N4: C5 1.272, C13 1.453
C5: N4 1.272, C19 1.453, H21 1.097
C7: H6 1.081, C9 1.389, C14 1.392
C9: C1 1.395, C7 1.389, H10 1.080
C11: C12 1.393, C14 1.389, H18 1.080
C12: C1 1.391, C11 1.393, H17 1.082
C13: C1 1.508, H2 1.098, N4 1.453, H16 1.093
C14: C7 1.392, C11 1.389, H20 1.080
C19: C3 1.331, C5 1.453, H8 1.080
F22: C3 1.335

Double bonds: C3=C19, N4=C5
Aromatic bonds: C1:C9, C1:C12, C7:C9, C7:C14, C11:C12, C11:C14

SMILES: F/C=C/C=N/Cc1ccccc1

Atoms in the order of the SMILES: F22, C3, C19, C5, N4, C13, C1, C9, C7, C14, C11, C12


atom x y z
H1 -0.911 -2.290 -1.576
N2 -0.213 -1.962 -0.924
H3 -0.280 -0.663 1.251
H4 0.571 -2.599 -0.953
O5 -1.193 1.601 2.040
O6 -0.396 2.243 0.045
H7 0.806 -0.567 -2.196
C8 0.227 -0.622 -1.270
C9 0.383 0.165 1.008
C10 -0.429 1.441 0.942
H11 -0.669 -0.004 -1.401
H12 1.583 0.685 -0.533
N13 1.096 -0.140 -0.209
H14 1.078 0.271 1.843
H15 -1.652 2.443 1.934

Bonds of each atom but hydrogen, with their lengths:
N2: H1 1.010, H4 1.011, C8 1.452
O5: C10 1.347, H15 0.965
O6: C10 1.204
C8: N2 1.452, H7 1.093, H11 1.096, N13 1.454
C9: H3 1.088, C10 1.514, N13 1.443, H14 1.092
C10: O5 1.347, O6 1.204, C9 1.514
N13: C8 1.454, C9 1.443, H12 1.011

Double bond: O6=C10

SMILES: NCNCC(=O)O

Atoms in the order of the SMILES: N2, C8, N13, C9, C10, O6, O5


atom x y z
C1 -0.208 1.130 -1.365
O2 2.099 1.495 2.071
C3 -0.573 -1.177 0.137
H4 -1.555 0.234 -2.773
C5 0.903 -0.432 1.875
O6 1.719 0.285 2.547
C7 -1.228 -1.037 -1.073
H8 1.110 1.773 0.221
H9 0.699 -1.364 2.386
C10 0.278 -0.162 0.612
H11 -0.711 -2.074 0.725
C12 -1.045 0.122 -1.828
H13 -0.069 2.026 -1.953
C14 0.458 1.004 -0.153
H15 -1.878 -1.823 -1.429

Bonds of each atom but hydrogen, with their lengths:
C1: C12 1.390, H13 1.081, C14 1.389
O2: O6 1.355
C3: C7 1.383, C10 1.407, H11 1.081
C5: O6 1.277, H9 1.082, C10 1.435
O6: O2 1.355, C5 1.277
C7: C3 1.383, C12 1.395, H15 1.080
C10: C3 1.407, C5 1.435, C14 1.406
C12: C1 1.390, H4 1.080, C7 1.395
C14: C1 1.389, H8 1.075, C10 1.406

Double bond: C5=O6
Aromatic bonds: C1:C12, C1:C14, C3:C7, C3:C10, C7:C12, C10:C14

SMILES: [O-]/[O+]=C\c1ccccc1

Atoms in the order of the SMILES: O2, O6, C5, C10, C3, C7, C12, C1, C14


atom x y z
H1 0.799 -2.919 0.810
H2 2.513 -4.078 -0.424
H3 3.073 -1.066 -2.314
N4 2.531 -3.376 -1.143
C5 -2.609 1.793 -0.486
H6 -0.823 2.882 1.457
H7 -3.759 0.083 1.288
H8 3.404 -3.350 -1.639
C9 -2.089 1.283 0.824
C10 0.309 1.682 0.165
C11 1.083 -2.034 0.254
H12 -2.631 2.884 -0.492
C13 0.874 0.345 -0.138
C14 1.802 0.230 -1.179
C15 -0.743 1.813 1.255
C16 2.361 -0.990 -1.502
C17 2.010 -2.141 -0.785
H18 -0.418 1.311 2.166
O19 0.656 2.666 -0.463
H20 -0.199 -0.754 1.371
H21 2.071 1.122 -1.725
H22 -1.958 1.490 -1.307
C23 0.524 -0.806 0.571
H24 -3.610 1.418 -0.683
C25 -2.781 0.434 1.587
H26 -2.391 0.080 2.532

Bonds of each atom but hydrogen, with their lengths:
N4: H2 1.005, H8 1.004, C17 1.387
C5: C9 1.499, H12 1.091, H22 1.091, H24 1.087
C9: C5 1.499, C15 1.509, C25 1.335
C10: C13 1.483, C15 1.521, O19 1.218
C11: H1 1.083, C17 1.397, C23 1.386
C13: C10 1.483, C14 1.399, C23 1.396
C14: C13 1.399, C16 1.380, H21 1.080
C15: H6 1.091, C9 1.509, C10 1.521, H18 1.090
C16: H3 1.083, C14 1.380, C17 1.401
C17: N4 1.387, C11 1.397, C16 1.401
O19: C10 1.218
C23: C11 1.386, C13 1.396, H20 1.080
C25: H7 1.081, C9 1.335, H26 1.082

Double bonds: C9=C25, C10=O19
Aromatic bonds: C11:C17, C11:C23, C13:C14, C13:C23, C14:C16, C16:C17

SMILES: C=C(C)CC(=O)c1ccc(N)cc1

Atoms in the order of the SMILES: C25, C9, C5, C15, C10, O19, C13, C23, C11, C17, N4, C16, C14


atom x y z
C1 -1.900 -2.065 -0.832
Br2 2.176 -0.663 2.632
H3 -0.066 -1.833 -2.796
C4 -0.357 -0.604 0.434
H5 -1.226 -0.325 1.040
H6 0.220 1.444 0.118
C7 0.305 -1.497 -1.827
H8 -0.754 1.030 -1.849
H9 0.068 -1.502 0.891
H10 0.278 0.910 2.597
C11 1.125 0.823 1.919
H12 -2.289 0.656 -1.057
C13 1.243 3.264 1.629
H14 1.059 -0.731 -2.013
H15 -2.277 -2.368 -1.808
H16 1.540 0.302 -0.106
H17 0.792 -2.343 -1.339
H18 -1.479 -2.945 -0.343
N19 0.615 4.184 1.323
H20 -2.744 -1.717 -0.235
C21 -0.847 -0.967 -0.976
C22 0.663 0.523 0.506
H23 -1.901 -0.053 -2.627
C24 -1.482 0.240 -1.664
C25 2.001 2.070 2.011
H26 2.374 2.202 3.025
H27 2.862 1.969 1.350

Bonds of each atom but hydrogen, with their lengths:
C1: H15 1.089, H18 1.091, H20 1.091, C21 1.528
Br2: C11 1.955
C4: H5 1.096, H9 1.094, C21 1.536, C22 1.522
C7: H3 1.091, H14 1.091, H17 1.091, C21 1.527
C11: Br2 1.955, H10 1.088, C22 1.517, C25 1.527
C13: N19 1.155, C25 1.465
N19: C13 1.155
C21: C1 1.528, C4 1.536, C7 1.527, C24 1.528
C22: C4 1.522, H6 1.093, C11 1.517, H16 1.092
C24: H8 1.090, H12 1.092, C21 1.528, H23 1.090
C25: C11 1.527, C13 1.465, H26 1.088, H27 1.090

Triple bond: C13#N19

SMILES: CC(C)(C)CC[C@@H](Br)CC#N

Atoms in the order of the SMILES: C1, C21, C24, C7, C4, C22, C11, Br2, C25, C13, N19